# Computed reaction enthalpies from bond strengths (gas phase, 298.15 K, bond dissociation enthalpies in kcal/mol, ±0.5 kcal/mol)

CCC(C)(N)O + OO -> CC(N)(O)O + CCO: ΔH -60.2 kcal/mol
  broken: C-C in CCC(C)(N)O 84.8, O-O in OO 50.1
  formed: C-O in CC(N)(O)O 101.2, C-O in CCO 93.9